Calculated conformers (gas phase, atoms numbered as in the SMILES, hydrogens last, ±0.4 kJ/mol):

CO[C@@](O)(CC=O)[C@H]1CO1

conformer: shape | energy above the lowest (kJ/mol)
- 1: C1-O2-C3-O4 56°; O2-C3-O4-H14 73°; O2-C3-C5-C6 -68°; C3-C5-C6-O7 -27°; O2-C3-C8-C9 115°; hydrogen bond O4-H···O7 1.90 Å | 0.0
- 2: C1-O2-C3-O4 56°; O2-C3-O4-H14 123°; O2-C3-C5-C6 -168°; C3-C5-C6-O7 66°; O2-C3-C8-C9 118°; hydrogen bond O4-H···O7 1.94 Å | 8.2
- 3: C1-O2-C3-O4 -55°; O2-C3-O4-H14 -72°; O2-C3-C5-C6 54°; C3-C5-C6-O7 107°; O2-C3-C8-C9 -1°; hydrogen bond O4-H···O10 2.28 Å | 10.6
- 4: C1-O2-C3-O4 57°; O2-C3-O4-H14 -165°; O2-C3-C5-C6 -68°; C3-C5-C6-O7 -141°; O2-C3-C8-C9 92°; hydrogen bond O4-H···O10 2.18 Å | 11.5
- 5: C1-O2-C3-O4 61°; O2-C3-O4-H14 71°; O2-C3-C5-C6 55°; C3-C5-C6-O7 116°; O2-C3-C8-C9 108° | 16.8

CC(C)(C)CCc1cccc(Br)c1

- 1: C1-C2-C5-C6 -178°; C2-C5-C6-C7 -178°; C5-C6-C7-C8 -92° | 0.0
- 2: C1-C2-C5-C6 49°; C2-C5-C6-C7 67°; C5-C6-C7-C8 -121° | 4.8
- 3: C1-C2-C5-C6 -179°; C2-C5-C6-C7 -176°; C5-C6-C7-C8 171° | 5.0
- 4: C1-C2-C5-C6 -63°; C2-C5-C6-C7 175°; C5-C6-C7-C8 16° | 5.4

CC[C@@]12CC[C@]1(/C=C/c1cccc(O)c1B(O)O)CCSC2

- 1: C1-C2-C3-C4 67°; C5-C6-C7-C8 -13°; C7-C8-C9-C10 54°; C12-C13-O14-H37 177°; C13-C15-B16-O17 -160°; hydrogen bond O14-H···O18 1.80 Å | 0.0
- 2: C1-C2-C3-C4 67°; C5-C6-C7-C8 -9°; C7-C8-C9-C10 -38°; C12-C13-O14-H37 -177°; C13-C15-B16-O17 165°; hydrogen bond O14-H···O18 1.77 Å | 23.7
- 3: C1-C2-C3-C4 -172°; C5-C6-C7-C8 -140°; C7-C8-C9-C10 132°; C12-C13-O14-H37 0°; C13-C15-B16-O17 145° | 26.6

O=C(O[C@@H]1Cc2cnoc21)c1cccc2ncncc12

- 1: O1-C2-O3-C4 2°; C2-O3-C4-C5 -79°; O1-C2-C11-C12 -170° | 0.0
- 2: O1-C2-O3-C4 -1°; C2-O3-C4-C5 -78°; O1-C2-C11-C12 163° | 0.2
- 3: O1-C2-O3-C4 1°; C2-O3-C4-C5 176°; O1-C2-C11-C12 -162° | 2.8
- 4: O1-C2-O3-C4 -1°; C2-O3-C4-C5 172°; O1-C2-C11-C12 159° | 2.8
- 5: O1-C2-O3-C4 0°; C2-O3-C4-C5 -77°; O1-C2-C11-C12 -22° | 5.4

C=C[C@@H](SC#N)[N+](=O)[O-]

- 1: C1-C2-C3-S4 116°; C2-C3-S4-C5 43°; C2-C3-N7-O8 131° | 0.0
- 2: C1-C2-C3-S4 116°; C2-C3-S4-C5 -177°; C2-C3-N7-O8 113° | 1.4
- 3: C1-C2-C3-S4 -109°; C2-C3-S4-C5 44°; C2-C3-N7-O8 94° | 1.6
- 4: C1-C2-C3-S4 0°; C2-C3-S4-C5 -76°; C2-C3-N7-O8 72° | 2.9
- 5: C1-C2-C3-S4 14°; C2-C3-S4-C5 -167°; C2-C3-N7-O8 72° | 5.8

CC(=O)CCC(=S)N(C)C

- 1: C1-C2-C4-C5 163°; C2-C4-C5-C6 -63°; C4-C5-C6-S7 -52°; C5-C6-N8-C9 178° | 0.0
- 2: C1-C2-C4-C5 155°; C2-C4-C5-C6 -68°; C4-C5-C6-S7 -16°; C5-C6-N8-C9 -2° | 1.2
- 3: C1-C2-C4-C5 177°; C2-C4-C5-C6 179°; C4-C5-C6-S7 -5°; C5-C6-N8-C9 -177° | 6.5
- 4: C1-C2-C4-C5 166°; C2-C4-C5-C6 176°; C4-C5-C6-S7 91°; C5-C6-N8-C9 180° | 9.9